# Proton affinities of CCc1cccc(C(=O)OCCO)c1 (computed, gas phase, 298.15 K, machine-learned potential, ±0.03 eV)

ion formed	atom	proton affinity (eV)
CCc1cccc(C(=[OH+])OCCO)c1	O	8.987
CCc1cccc(C(=O)[OH+]CCO)c1	O	8.232